Isomers of C9H19NO5S3, calculated (isolated molecules, 298.15 K, ±0.3 kcal/mol)

| isomer | ΔH relative to the lowest isomer listed (kcal/mol) |
| --- | --- |
| C[C@](CS)(CS(C)(=O)=O)[C@H]1CCO[C@H]1S(N)(=O)=O | 4.1 |
| C[C@](CS)(CS(C)(=O)=O)[C@@H]1CCO[C@@H]1S(N)(=O)=O | 4.0 |
| C[C@](CS)(CS(C)(=O)=O)[C@@H]1CCO[C@H]1S(N)(=O)=O | 2.8 |
| C[C@](CS)(CS(C)(=O)=O)[C@H]1CCO[C@@H]1S(N)(=O)=O | 0.0 |